## Acidities, calculated (isolated molecules, 298.15 K, ±2 kJ/mol)

### COCC(=O)NC1CC2CCCC2C1

ion formed                 atom  deprotonation enthalpy (kJ/mol)
COCC(=O)[N-]C1CC2CCCC2C1   N     1498
CO[CH-]C(=O)NC1CC2CCCC2C1  C     1576

### CCC(CCN(C)C)NC(C)=O

ion formed                atom  deprotonation enthalpy (kJ/mol)
CCC(CCN(C)C)[N-]C(C)=O    N     1505
[CH2-]C(=O)NC(CC)CCN(C)C  C     1581

### N#CCC=CC(=O)O

ion formed         atom  deprotonation enthalpy (kJ/mol)
N#C[CH-]C=CC(=O)O  C     1393
N#CCC=CC(=O)[O-]   O     1399

### OB(O)n1nnc(N=C(C=Cc2ccccc2)c2ncc[nH]2)n1

ion formed                                   atom  deprotonation enthalpy (kJ/mol)
OB(O)n1nnc(N=C(C=Cc2ccccc2)c2ncc[n-]2)n1     N     1383
[O-]B(O)n1nnc(N=C(C=Cc2ccccc2)c2ncc[nH]2)n1  O     1404